Computed electron affinities of radicals (isolated molecules, 298.15 K, ±0.5 kcal/mol)

radical	anion	electron affinity (kcal/mol)
CSCS(=O)(=O)N[CH]C(C)=O	CSCS(=O)(=O)N[CH-]C(C)=O	53.3
CS[CH]S(=O)(=O)NCC(C)=O	CS[CH-]S(=O)(=O)NCC(C)=O	55.5
CSCS(=O)(=O)N[CH]C=O	CSCS(=O)(=O)N[CH-]C=O	56.0
CS[CH]S(=O)(=O)NCC=O	CS[CH-]S(=O)(=O)NCC=O	56.8
[CH2]C(=O)CNS(=O)(=O)CSC	[CH2-]C(=O)CNS(=O)(=O)CSC	61.8
CSCS(=O)(=O)[N]CC(C)=O	CSCS(=O)(=O)[N-]CC(C)=O	77.7
CSCS(=O)(=O)[N]CC=O	CSCS(=O)(=O)[N-]CC=O	81.7